Enthalpies of homolysis, calculated (gas phase, 298.15 K, machine-learned potential, ±0.02 eV)

C#CCC(C#C)=NC

| bond | radicals formed | enthalpy of homolysis (eV) |
| --- | --- | --- |
| C-C | C#C[CH2] + C#C[C]=NC | 3.217 |
| C-N | C#CCC(=[N])C#C + [CH3] | 3.386 |
| C-H | C#C[CH]C(C#C)=NC + [H] | 3.544 |
| C-H | C#CCC(C#C)=N[CH2] + [H] | 3.684 |
| C-C | [C]#C + C#CC([CH2])=NC | 4.924 |
| C-C | C#CC[C]=NC + [C]#C | 5.376 |
| C-H | [C]#CC(CC#C)=NC + [H] | 5.759 |
| C-H | [C]#CCC(C#C)=NC + [H] | 5.789 |

COc1cc(CN)on1

| bond | radicals formed | enthalpy of homolysis (eV) |
| --- | --- | --- |
| C-O | [CH3] + NCc1cc([O])no1 | 3.059 |
| C-N | [CH2]c1cc(OC)no1 + [NH2] | 3.179 |
| C-H | COc1cc([CH]N)on1 + [H] | 3.525 |
| C-H | [CH2]Oc1cc(CN)on1 + [H] | 4.319 |
| N-H | COc1cc(C[NH])on1 + [H] | 4.371 |
| C-C | COc1c[c]on1 + [CH2]N | 4.494 |
| C-O | C[O] + NCc1c[c]no1 | 4.681 |
| C-H | COc1[c]c(CN)on1 + [H] | 5.295 |

NC1(NO)CC1(C(=O)c1nc(CCO)n[nH]1)S(N)(=O)=O

| bond | radicals formed | enthalpy of homolysis (eV) |
| --- | --- | --- |
| N-O | [NH]C1(N)CC1(C(=O)c1nc(CCO)n[nH]1)S(N)(=O)=O + [OH] | 2.682 |
| C-N | N[C]1CC1(C(=O)c1nc(CCO)n[nH]1)S(N)(=O)=O + [NH]O | 3.330 |
| C-S | NC1(NO)C[C]1C(=O)c1nc(CCO)n[nH]1 + N[S](=O)=O | 3.341 |
| O-H | NC1(N[O])CC1(C(=O)c1nc(CCO)n[nH]1)S(N)(=O)=O + [H] | 3.371 |
| C-C | [CH2]c1n[nH]c(C(=O)C2(S(N)(=O)=O)CC2(N)NO)n1 + [CH2]O | 3.489 |
| N-S | NC1(NO)CC1(C(=O)c1nc(CCO)n[nH]1)[S](=O)=O + [NH2] | 3.561 |
| N-H | NC1([N]O)CC1(C(=O)c1nc(CCO)n[nH]1)S(N)(=O)=O + [H] | 3.613 |
| C-H | NC1(NO)CC1(C(=O)c1nc([CH]CO)n[nH]1)S(N)(=O)=O + [H] | 4.020 |
| C-N | [NH2] + NS(=O)(=O)C1(C(=O)c2nc(CCO)n[nH]2)C[C]1NO | 4.141 |
| C-H | NC1(NO)CC1(C(=O)c1nc(C[CH]O)n[nH]1)S(N)(=O)=O + [H] | 4.153 |
| C-O | [CH2]Cc1n[nH]c(C(=O)C2(S(N)(=O)=O)CC2(N)NO)n1 + [OH] | 4.185 |
| C-C | NC1(NO)C[C]1S(N)(=O)=O + O=[C]c1nc(CCO)n[nH]1 | 4.285 |
| N-H | [NH]C1(NO)CC1(C(=O)c1nc(CCO)n[nH]1)S(N)(=O)=O + [H] | 4.400 |
| O-H | NC1(NO)CC1(C(=O)c1nc(CC[O])n[nH]1)S(N)(=O)=O + [H] | 4.658 |
| C-C | NC1(NO)CC1([C]=O)S(N)(=O)=O + OCCc1n[c][nH]n1 | 4.685 |
| N-H | NC1(NO)CC1(C(=O)C1=NC(CCO)=N[N]1)S(N)(=O)=O + [H] | 4.776 |
| N-H | [NH]S(=O)(=O)C1(C(=O)c2nc(CCO)n[nH]2)CC1(N)NO + [H] | 4.788 |
| C-H | NC1(NO)[CH]C1(C(=O)c1nc(CCO)n[nH]1)S(N)(=O)=O + [H] | 4.837 |
| C-C | NC1(NO)CC1(C(=O)c1n[c]n[nH]1)S(N)(=O)=O + [CH2]CO | 4.985 |